## Conformers (computed, gas phase, atoms numbered as in the SMILES, hydrogens last, ±0.1 kcal/mol)

### NN[C@@H]1[C@H](Nc2conc2C(N)=O)CC[C@H]1S(N)(=O)=O

conformer: shape | energy above the lowest (kcal/mol)
- 1: H21-N1-N2-C3 154°; N1-N2-C3-C4 -70°; C3-C4-N5-C6 165°; C4-N5-C6-C7 21°; N9-C10-C11-N12 8°; hydrogen bond N5-H···O13 2.24 Å | 0.00
- 2: H21-N1-N2-C3 103°; N1-N2-C3-C4 68°; C3-C4-N5-C6 70°; C4-N5-C6-C7 41°; N9-C10-C11-N12 6°; hydrogen bond N1-H···O13 2.20 Å; hydrogen bond N5-H···O13 2.21 Å | 1.18
- 3: H21-N1-N2-C3 146°; N1-N2-C3-C4 -64°; C3-C4-N5-C6 -59°; C4-N5-C6-C7 -63°; N9-C10-C11-N12 15°; hydrogen bond N1-H···O13 2.22 Å; hydrogen bond N2-H···O20 2.28 Å; hydrogen bond N5-H···O13 2.20 Å | 3.22
- 4: H21-N1-N2-C3 93°; N1-N2-C3-C4 -176°; C3-C4-N5-C6 155°; C4-N5-C6-C7 14°; N9-C10-C11-N12 5°; hydrogen bond N5-H···O13 2.23 Å | 4.44

### NN[C@H]1[C@H](O)C[C@H](NO)C[C@@H]1NS(=O)(=O)c1ccncc1

- 1: H22-N1-N2-C3 84°; N1-N2-C3-C4 73°; C3-C4-O5-H27 37°; C6-C7-N8-O9 58°; C7-N8-O9-H32 124°; N2 on C3 equatorial; O5 on C4 equatorial; N8 on C7 equatorial; N12 on C11 equatorial | 0.00
- 2: H22-N1-N2-C3 -97°; N1-N2-C3-C4 -68°; C3-C4-O5-H27 65°; C6-C7-N8-O9 -173°; C7-N8-O9-H32 -124°; hydrogen bond N1-H···O15 2.24 Å; hydrogen bond N8-H···O5 2.25 Å | 3.08
- 3: H22-N1-N2-C3 152°; N1-N2-C3-C4 160°; C3-C4-O5-H27 176°; C6-C7-N8-O9 178°; C7-N8-O9-H32 105°; hydrogen bond N2-H···O5 2.18 Å | 3.69
- 4: H22-N1-N2-C3 -67°; N1-N2-C3-C4 91°; C3-C4-O5-H27 169°; C6-C7-N8-O9 165°; C7-N8-O9-H32 127°; N2 on C3 equatorial; O5 on C4 equatorial; N8 on C7 equatorial; N12 on C11 equatorial; hydrogen bond N1-H···O5 2.16 Å | 4.90
- 5: H22-N1-N2-C3 31°; N1-N2-C3-C4 70°; C3-C4-O5-H27 -180°; C6-C7-N8-O9 70°; C7-N8-O9-H32 -128° | 7.83

### NN[C@H]1[C@H](O)C[C@@H](NO)C[C@@H]1NS(=O)(=O)c1ccncc1

- 1: H22-N1-N2-C3 -158°; N1-N2-C3-C4 68°; C3-C4-O5-H27 42°; C6-C7-N8-O9 -170°; C7-N8-O9-H32 -115°; N2 on C3 equatorial; O5 on C4 equatorial; N8 on C7 axial; N12 on C11 equatorial | 0.00
- 2: H22-N1-N2-C3 -94°; N1-N2-C3-C4 -53°; C3-C4-O5-H27 76°; C6-C7-N8-O9 -165°; C7-N8-O9-H32 -116°; N2 on C3 equatorial; O5 on C4 equatorial; N8 on C7 axial; N12 on C11 equatorial | 1.43
- 3: H22-N1-N2-C3 -76°; N1-N2-C3-C4 167°; C3-C4-O5-H27 -72°; C6-C7-N8-O9 -166°; C7-N8-O9-H32 -128°; N2 on C3 equatorial; O5 on C4 equatorial; N8 on C7 axial; N12 on C11 equatorial; hydrogen bond N2-H···O5 2.29 Å | 4.25
- 4: H22-N1-N2-C3 -170°; N1-N2-C3-C4 89°; C3-C4-O5-H27 168°; C6-C7-N8-O9 -172°; C7-N8-O9-H32 -110°; N2 on C3 equatorial; O5 on C4 equatorial; N8 on C7 axial; N12 on C11 equatorial; hydrogen bond N1-H···O5 2.12 Å | 5.49
- 5: H22-N1-N2-C3 -95°; N1-N2-C3-C4 -72°; C3-C4-O5-H27 42°; C6-C7-N8-O9 -58°; C7-N8-O9-H32 -126°; N2 on C3 equatorial; O5 on C4 equatorial; N8 on C7 axial; N12 on C11 equatorial; hydrogen bond N2-H···O15 2.13 Å | 6.42

### NN[C@H]1[C@@H](O)C[C@H](NO)C[C@H]1NS(=O)(=O)c1ccncc1

- 1: H22-N1-N2-C3 90°; N1-N2-C3-C4 176°; C3-C4-O5-H27 -166°; C6-C7-N8-O9 -53°; C7-N8-O9-H32 -126°; N2 on C3 equatorial; O5 on C4 axial; N8 on C7 equatorial; N12 on C11 axial; hydrogen bond N12-H···O5 2.10 Å | 0.00
- 2: H22-N1-N2-C3 -91°; N1-N2-C3-C4 175°; C3-C4-O5-H27 -51°; C6-C7-N8-O9 55°; C7-N8-O9-H32 122°; N2 on C3 equatorial; O5 on C4 axial; N8 on C7 equatorial; N12 on C11 axial; hydrogen bond N12-H···O5 2.11 Å | 2.01
- 3: H22-N1-N2-C3 -38°; N1-N2-C3-C4 77°; C3-C4-O5-H27 -85°; C6-C7-N8-O9 168°; C7-N8-O9-H32 123°; N2 on C3 axial; O5 on C4 equatorial; N8 on C7 axial; N12 on C11 equatorial; hydrogen bond N1-H···O5 2.24 Å | 2.48
- 4: H22-N1-N2-C3 84°; N1-N2-C3-C4 74°; C3-C4-O5-H27 -57°; C6-C7-N8-O9 69°; C7-N8-O9-H32 53°; N2 on C3 equatorial; O5 on C4 axial; N8 on C7 equatorial; N12 on C11 axial; hydrogen bond N12-H···O5 2.09 Å | 3.38
- 5: H22-N1-N2-C3 74°; N1-N2-C3-C4 74°; C3-C4-O5-H27 22°; C6-C7-N8-O9 71°; C7-N8-O9-H32 -125°; N2 on C3 axial; O5 on C4 equatorial; N8 on C7 axial; N12 on C11 equatorial | 4.72

### NN[C@H]1[C@H](O)[C@H]2SCNC[C@]2(N)[C@@H](S)C[C@H]1O

- 1: H18-N1-N2-C3 -34°; N1-N2-C3-C4 84°; C3-C4-O5-H23 164°; C10-C11-N12-H30 68°; C11-C13-S14-H33 87°; C4 on C6 equatorial; N12 on C11 axial; C13 on C11 equatorial; hydrogen bond N1-H···O5 2.21 Å | 0.00
- 2: H18-N1-N2-C3 -154°; N1-N2-C3-C4 -62°; C3-C4-O5-H23 -166°; C10-C11-N12-H30 82°; C11-C13-S14-H33 76°; C4 on C6 equatorial; N12 on C11 axial; C13 on C11 equatorial; hydrogen bond N12-H···O17 2.12 Å | 0.82
- 3: H18-N1-N2-C3 164°; N1-N2-C3-C4 94°; C3-C4-O5-H23 168°; C10-C11-N12-H30 68°; C11-C13-S14-H33 86°; C4 on C6 equatorial; N12 on C11 axial; C13 on C11 equatorial | 1.12
- 4: H18-N1-N2-C3 -157°; N1-N2-C3-C4 -62°; C3-C4-O5-H23 -166°; C10-C11-N12-H30 -44°; C11-C13-S14-H33 -143°; hydrogen bond N12-H···O17 1.99 Å | 3.26
- 5: H18-N1-N2-C3 -32°; N1-N2-C3-C4 167°; C3-C4-O5-H23 -177°; C10-C11-N12-H30 -60°; C11-C13-S14-H33 144°; C4 on C6 equatorial; N12 on C11 axial; C13 on C11 equatorial | 3.60

### NN[C@H]1[C@H](O)[C@@H]2SCNC[C@]2(N)[C@@H](S)C[C@@H]1O

- 1: H18-N1-N2-C3 -154°; N1-N2-C3-C4 66°; C3-C4-O5-H23 55°; C10-C11-N12-H30 -42°; C11-C13-S14-H33 77°; C4 on C6 axial; N12 on C11 axial; C13 on C11 equatorial | 0.00
- 2: H18-N1-N2-C3 -154°; N1-N2-C3-C4 66°; C3-C4-O5-H23 56°; C10-C11-N12-H30 -49°; C11-C13-S14-H33 -82°; C4 on C6 axial; N12 on C11 axial; C13 on C11 equatorial | 1.11
- 3: H18-N1-N2-C3 91°; N1-N2-C3-C4 -52°; C3-C4-O5-H23 -87°; C10-C11-N12-H30 -49°; C11-C13-S14-H33 -158°; C4 on C6 equatorial; N12 on C11 equatorial; C13 on C11 axial | 2.10
- 4: H18-N1-N2-C3 -83°; N1-N2-C3-C4 161°; C3-C4-O5-H23 54°; C10-C11-N12-H30 -50°; C11-C13-S14-H33 -84°; C4 on C6 axial; N12 on C11 axial; C13 on C11 equatorial; hydrogen bond N1-H···O17 2.11 Å | 4.06
- 5: H18-N1-N2-C3 171°; N1-N2-C3-C4 166°; C3-C4-O5-H23 56°; C10-C11-N12-H30 -45°; C11-C13-S14-H33 80°; C4 on C6 axial; N12 on C11 axial; C13 on C11 equatorial | 4.47